Calculated binding of pairs of molecules (gas phase, best geometry found, against the relaxed molecules far apart, machine-learned potential, ±0.1 kcal/mol)

pair: interaction energy (kcal/mol); closest contact
C#CC#C with Br: -2.4; C···H 2.52 Å